Effects of one substituent (calculated, gas phase, 298.15 K, ±2 kJ/mol)

Bond dissociation enthalpy

substituent     molecule                  product                          bond dissociation enthalpy (kJ/mol)
isopropyl       CSC(CC(C)C)OC(C)=O        CSC(CC(C)C)O[C]=O + [CH3]        392
silyl           CSC(C[SiH3])OC(C)=O       CSC(C[SiH3])O[C]=O + [CH3]       392
H               CSC(C)OC(C)=O             CSC(C)O[C]=O + [CH3]             392
phenoxy         CSC(COc1ccccc1)OC(C)=O    CSC(COc1ccccc1)O[C]=O + [CH3]    395
4-aminophenyl   CSC(Cc1ccc(N)cc1)OC(C)=O  CSC(Cc1ccc(N)cc1)O[C]=O + [CH3]  393
4-fluorophenyl  CSC(Cc1ccc(F)cc1)OC(C)=O  CSC(Cc1ccc(F)cc1)O[C]=O + [CH3]  395

Deprotonation enthalpy

substituent      molecule             product                 deprotonation enthalpy (kJ/mol)
methoxycarbonyl  COC(=O)N1CCNCC1      COC(=O)N1CC[N-]CC1      1600
chloro           ClN1CCNCC1           ClN1CC[N-]CC1           1594
hydroxymethyl    OCN1CCNCC1           OCN1CC[N-]CC1           1615
acetyl           CC(=O)N1CCNCC1       CC(=O)N1CC[N-]CC1       1594
carbamoyl        NC(=O)N1CCNCC1       NC(=O)N1CC[N-]CC1       1595
benzyl           c1ccc(CN2CCNCC2)cc1  c1ccc(CN2CC[N-]CC2)cc1  1619
acetoxy          CC(=O)ON1CCNCC1      CC(=O)ON1CC[N-]CC1      1585
hydroxy          ON1CCNCC1            ON1CC[N-]CC1            1615
trifluoromethyl  FC(F)(F)N1CCNCC1     FC(F)(F)N1CC[N-]CC1     1594
methylsulfonyl   CS(=O)(=O)N1CCNCC1   CS(=O)(=O)N1CC[N-]CC1   1581
amino            NN1CCNCC1            NN1CC[N-]CC1            1620
cyano            N#CN1CCNCC1          N#CN1CC[N-]CC1          1572

Hydration of the carbonyl group with O

substituent      molecule           product              reaction enthalpy (kJ/mol)
bromo            CCC(Br)CC=O        CCC(Br)CC(O)O        -32
isopropyl        CCC(CC=O)C(C)C     CCC(CC(O)O)C(C)C     -26
H                CCCCC=O            CCCCC(O)O            -29
carbamoyl        CCC(CC=O)C(N)=O    CCC(CC(O)O)C(N)=O    -29
silyl            CCC([SiH3])CC=O    CCC([SiH3])CC(O)O    -27
2-furyl          CCC(CC=O)c1ccco1   CCC(CC(O)O)c1ccco1   -32
trifluoromethyl  CCC(CC=O)C(F)(F)F  CCC(CC(O)O)C(F)(F)F  -28